Geometry and vibrations of Nc1ccc(CO)s1, C5H7NOS (calculated, isolated molecules, Å, at the energy minimum)

15
Nc1ccc(CO)s1
N 0.285 0.668 -2.955
H 0.293 2.531 -0.820
H -1.531 -1.875 1.699
H 1.228 -1.732 2.128
H 0.717 1.546 -3.196
C -0.165 0.955 0.679
C -0.358 -0.394 0.688
C 0.111 1.487 -0.614
O 0.399 -2.214 2.116
S -0.212 -1.041 -0.913
H 0.777 -0.094 -3.393
C 0.124 0.518 -1.577
C -0.637 -1.275 1.857
H -0.219 1.554 1.576
H -0.813 -0.633 2.725

Vibrational wavenumbers, cm⁻¹: 56, 109, 160, 218, 254, 322, 364, 409, 499, 564, 598, 670, 694, 703, 752, 791, 871, 960, 1045, 1053, 1101, 1186, 1222, 1267, 1294, 1350, 1406, 1425, 1511, 1553, 1608, 1659, 3025, 3101, 3201, 3217, 3550, 3648, 3835
Zero-point energy: 307 kJ/mol
Entropy at 298.15 K (vibrations below 60 cm^-1 counted as 60): 377.5 J/(mol K)
Rotational constants (GHz): 4.141, 1.147, 0.953